Reaction enthalpies from bond strengths, computed (gas phase, 298.15 K, bond dissociation enthalpies in kJ/mol, from a machine-learned potential, ±2 kJ/mol)

COC(=O)NC[N+](=O)[O-] + F (hydrogen fluoride) -> O=[N+]([O-])CF + COC(N)=O; broken C-N in COC(=O)NC[N+](=O)[O-] 408.2, F-H in F (hydrogen fluoride) 570.3; formed C-F in O=[N+]([O-])CF 455.2, N-H in COC(N)=O 472.0; ΔH 978.5 - 927.2 = 51.3 kJ/mol